# Computed enthalpies of isomers of C13H21N5O (isolated molecules, 298.15 K, machine-learned potential, ±1.2 kJ/mol)

isomer,enthalpy above the lowest of these (kJ/mol)
COc1nnc(CN/C=N\[C@H]2CC[C@H]3CC[C@H]3C2)[nH]1,36.1
COc1nnc(CN/C=N/[C@H]2CC[C@H]3CC[C@H]3C2)[nH]1,19.5
COc1nnc(CN/C=N/[C@H]2CC[C@@H]3CC[C@@H]3C2)[nH]1,0.0
COc1nnc(CN/C=N/[C@H]2CC[C@@H]3CC[C@H]3C2)[nH]1,20.8